Tautomeric equilibria, calculated (isolated molecules, 298.15 K, machine-learned potential, ±0.4 kcal/mol)

| tautomer A | tautomer B | ΔH (A to B) (kcal/mol) | ΔG (A to B) (kcal/mol) |
| --- | --- | --- | --- |
| OC(O)=C1CN1CF | O=C(O)C1CN1CF | -38.3 | -37.4 |
| C#CCC(N)(O)C=CO | C#CCC(N)(O)CC=O | -9.9 | -9.6 |
| C#CCCC=CO | C#CCCCC=O | -8.4 | -8.7 |